Enthalpies of isomers (computed, isolated molecules, 298.15 K, ±0.011 eV)

**C10H9ClF3N**

{"isomer": "FC(F)(F)c1ccc([C@H]2N[C@H]2CCl)cc1", "delta_h_relative_to_the_lowest_isomer_listed_ev": 0.000}
{"isomer": "FC(F)(F)c1ccc([C@H]2N[C@@H]2CCl)cc1", "delta_h_relative_to_the_lowest_isomer_listed_ev": 0.002}

**C9H12O4**

{"isomer": "COC(=O)CC(=O)/C=C/CC(C)=O", "delta_h_relative_to_the_lowest_isomer_listed_ev": 0.000}
{"isomer": "COC(=O)CC(=O)/C=C\\CC(C)=O", "delta_h_relative_to_the_lowest_isomer_listed_ev": 0.072}

**C8H10F3NOS**

{"isomer": "C=C[C@H](NC(C)=O)S/C=C/C(F)(F)F", "delta_h_relative_to_the_lowest_isomer_listed_ev": 0.000}
{"isomer": "C=C[C@H](NC(C)=O)S/C=C\\C(F)(F)F", "delta_h_relative_to_the_lowest_isomer_listed_ev": 0.016}

**C11H7N7OS2**

{"isomer": "Oc1ccc(/N=C/c2ncns2)cc1/N=N/c1nncs1", "delta_h_relative_to_the_lowest_isomer_listed_ev": 0.000}
{"isomer": "Oc1ccc(/N=C\\c2ncns2)cc1/N=N/c1nncs1", "delta_h_relative_to_the_lowest_isomer_listed_ev": 0.020}